Bond strengths of COC(=O)C1C2C(Oc3ccccc3)C12 (calculated, gas phase, 298.15 K, some bonds left out, machine-learned potential, ±3 kJ/mol)

bond	radicals formed	bond dissociation enthalpy (kJ/mol)
C-O	COC(=O)C1C2[CH]C21 + [O]c1ccccc1	296
C-O	[CH3] + [O]C(=O)C1C2C(Oc3ccccc3)C12	370
C-C	CO[C]=O + [CH]1C2C1C2Oc1ccccc1	402
C-H	COC(=O)[C]1C2C(Oc3ccccc3)C12 + [H]	416
C-H	[CH2]OC(=O)C1C2C(Oc3ccccc3)C12 + [H]	423
C-O	C[O] + O=[C]C1C2C(Oc3ccccc3)C12	429
C-H	COC(=O)C1C2[C](Oc3ccccc3)C21 + [H]	434
C-H	COC(=O)C1[C]2C(Oc3ccccc3)C21 + [H]	476
C-H	COC(=O)C1C2C(Oc3c[c]ccc3)C12 + [H]	478
C-H	COC(=O)C1C2C(Oc3[c]cccc3)C12 + [H]	480
C-H	COC(=O)C1C2C(Oc3cc[c]cc3)C12 + [H]	483